**Calculated conformers (gas phase, atoms numbered as in the SMILES, hydrogens last, ±0.1 kcal/mol)**

**C=C[C@H]1[C@@H](S(C)(=O)=O)CC[C@@]1(CCO)C(=O)O**

conformer,shape,energy above the lowest (kcal/mol)
1,C1-C2-C3-C4 123°; C3-C4-S5-C6 173°; C10-C11-C12-C13 66°; C11-C12-C13-O14 -179°; C12-C13-O14-H34 -178°,0.00
2,C1-C2-C3-C4 126°; C3-C4-S5-C6 74°; C10-C11-C12-C13 55°; C11-C12-C13-O14 49°; C12-C13-O14-H34 52°; hydrogen bond O14-H···O16 2.28 Å,0.26
3,C1-C2-C3-C4 137°; C3-C4-S5-C6 -53°; C10-C11-C12-C13 -179°; C11-C12-C13-O14 -97°; C12-C13-O14-H34 62°; hydrogen bond O14-H···O16 1.90 Å,0.43
4,C1-C2-C3-C4 137°; C3-C4-S5-C6 -53°; C10-C11-C12-C13 53°; C11-C12-C13-O14 57°; C12-C13-O14-H34 -77°,0.49
5,C1-C2-C3-C4 137°; C3-C4-S5-C6 -51°; C10-C11-C12-C13 -170°; C11-C12-C13-O14 90°; C12-C13-O14-H34 177°,1.15

**C[S@](=O)/C=N/CC#N**

conformer,shape,energy above the lowest (kcal/mol)
1,C1-S2-C4-N5 -57°; C4-N5-C6-C7 -124°,0.00
2,C1-S2-C4-N5 -47°; C4-N5-C6-C7 -122°,0.04
3,C1-S2-C4-N5 -42°; C4-N5-C6-C7 120°,0.29